## Calculated reaction enthalpies from bond strengths (isolated molecules, 298.15 K, bond dissociation enthalpies in kJ/mol, ±1.9 kJ/mol)

C1CNCOC1 + chloromethane, CCl -> CN1CCCOC1 + hydrogen chloride, Cl; broken N-H in C1CNCOC1 413.0, C-Cl in chloromethane, CCl 349.7; formed N-C in CN1CCCOC1 340.6, H-Cl in hydrogen chloride, Cl 431.1; ΔH 762.7 - 771.7 = -9.0 kJ/mol